**Computed bond lengths and angles (gas phase, atoms numbered as in the SMILES, hydrogens last)**

C=C[C@H](OC/C=C\C=O)C(=C)C:

bond: length (Å)
- C1=C2: 1.330
- C2-C3: 1.500
- C3-O4: 1.417
- O4-C5: 1.414
- C5-C6: 1.493
- C6=C7: 1.340
- C7-C8: 1.469
- C8=O9: 1.213
- C3-C10: 1.515
- C10=C11: 1.334
- C10-C12: 1.498

angle: value (degrees)
- C1-C2-C3: 124.8
- C2-C3-O4: 108.6
- C2-C3-C10: 110.7
- O4-C3-C10: 111.5
- C3-O4-C5: 112.5
- O4-C5-C6: 106.8
- C5-C6-C7: 127.3
- C6-C7-C8: 125.0
- C7-C8-O9: 122.6
- C3-C10-C11: 120.4
- C3-C10-C12: 116.2
- C11-C10-C12: 123.4

ClCCBCc1ccccc1:

bond: length (Å)
- Cl1-C2: 1.795
- C2-C3: 1.514
- C3-B4: 1.569
- B4-C5: 1.563
- C5-C6: 1.517
- C6:C7: 1.398
- C7:C8: 1.390
- C8:C9: 1.390
- C9:C10: 1.391
- C10:C11: 1.389
- C11:C6: 1.398

angle: value (degrees)
- Cl1-C2-C3: 112.0
- C2-C3-B4: 113.0
- C3-B4-C5: 122.4
- B4-C5-C6: 94.0
- C5-C6-C7: 120.4
- C5-C6-C11: 120.9
- C7-C6-C11: 118.5
- C6-C7-C8: 120.8
- C7-C8-C9: 120.1
- C8-C9-C10: 119.6
- C9-C10-C11: 120.1
- C10-C11-C6: 120.8

CC(=O)O[C@H]1CC(=O)N(C(F)(F)F)C1:

bond: length (Å)
- C1-C2: 1.497
- C2=O3: 1.203
- C2-O4: 1.353
- O4-C5: 1.435
- C5-C6: 1.516
- C6-C7: 1.517
- C7=O8: 1.202
- C7-N9: 1.393
- N9-C10: 1.409
- C10-F11: 1.335
- C10-F12: 1.321
- C10-F13: 1.338
- N9-C14: 1.461
- C14-C5: 1.527

angle: value (degrees)
- C1-C2-O3: 126.1
- C1-C2-O4: 110.9
- O3-C2-O4: 123.0
- C2-O4-C5: 115.2
- O4-C5-C6: 106.5
- O4-C5-C14: 110.4
- C6-C5-C14: 104.2
- C5-C6-C7: 105.0
- C6-C7-O8: 127.6
- C6-C7-N9: 106.5
- O8-C7-N9: 125.9
- C7-N9-C10: 121.6
- C7-N9-C14: 112.9
- C10-N9-C14: 121.8

N[C@H]1NC(=O)[C@H]1c1ccc([N+](=O)[O-])cc1:

bond: length (Å)
- N1-C2: 1.425
- C2-N3: 1.476
- N3-C4: 1.367
- C4=O5: 1.203
- C4-C6: 1.538
- C6-C7: 1.499
- C7:C8: 1.398
- C8:C9: 1.386
- C9:C10: 1.387
- C10-N11: 1.468
- N11=O12: 1.222
- N11-O13: 1.222
- C10:C14: 1.384
- C14:C15: 1.390
- C6-C2: 1.566
- C15:C7: 1.395

angle: value (degrees)
- N1-C2-N3: 119.0
- N1-C2-C6: 116.4
- N3-C2-C6: 86.7
- C2-N3-C4: 95.7
- N3-C4-O5: 132.9
- N3-C4-C6: 91.8
- O5-C4-C6: 135.4
- C4-C6-C7: 117.4
- C4-C6-C2: 85.6
- C7-C6-C2: 117.5
- C6-C7-C8: 119.4
- C6-C7-C15: 121.2
- C8-C7-C15: 119.4
- C7-C8-C9: 120.8